Distorted molecules, computed forces (eV/Å, ±0.009) and positions (Å). Atoms in the order of the SMILES, hydrogens last

C=CCC(=O)OC(=O)CC(C)=O:

Energy above the relaxed shape: 6.69 eV

22
forces, positions
C 0.80 9.58 6.63 1.71 -3.67 1.03
C -0.71 -12.74 -7.88 1.37 -2.49 0.46
C 1.84 15.34 7.04 1.30 -1.31 0.89
C -8.08 0.15 -2.74 0.14 -0.42 0.80
O 4.45 1.08 2.82 -0.88 -0.71 0.07
O 4.09 -6.66 -0.96 -0.01 0.82 1.65
C 1.92 -4.44 -1.62 -0.81 1.80 1.31
O -1.93 7.48 7.03 -0.95 2.55 2.12
C -2.98 4.74 -4.89 -1.31 1.85 0.05
C -13.88 -0.05 -1.49 -0.36 1.68 -1.09
C 4.78 4.23 -3.58 -1.12 1.54 -2.38
O 14.43 0.72 1.00 0.71 1.77 -0.93
H -0.27 -0.17 -2.19 1.96 -3.66 2.17
H -0.81 -7.93 -4.40 1.59 -4.47 0.59
H 0.97 0.46 2.81 1.00 -2.63 -0.71
H 0.64 -0.71 -1.33 1.47 -1.13 2.03
H -0.42 -2.31 0.83 1.98 -0.40 0.41
H 1.01 -2.86 0.02 -1.76 3.00 -0.05
H -1.96 -1.34 0.07 -2.09 1.21 -0.16
H -1.86 -4.24 -0.26 -1.59 0.68 -2.51
H 0.39 0.13 0.67 -1.87 2.31 -2.62
H -2.44 -0.46 2.43 -0.26 1.65 -3.30

Cc1ccc(CC(=O)/N=C/C2CC2)cc1:

Energy above the relaxed shape: 11.08 eV

30
forces, positions
C 4.05 2.85 -1.11 -1.26 2.53 2.87
C 3.73 -1.54 4.18 -1.07 1.24 2.15
C -1.88 -2.21 -7.53 -1.95 0.80 1.31
C -0.84 7.17 5.71 -1.65 -0.59 0.50
C -12.60 -5.26 -14.86 -0.72 -1.37 1.12
C 10.94 -3.37 11.53 -0.74 -2.58 0.33
C 7.63 -3.99 -5.75 0.45 -2.52 -0.38
O -5.58 3.90 0.32 1.58 -3.24 -0.26
N 0.49 -0.92 1.82 0.27 -1.81 -1.66
C 1.03 -1.31 5.79 0.97 -0.76 -1.78
C 1.57 3.78 -4.25 0.86 0.08 -2.82
C -3.68 -1.10 3.02 2.19 1.03 -3.18
C 1.78 1.51 0.47 0.80 1.56 -2.61
C 16.63 0.96 15.04 -0.08 -0.94 1.99
C -4.53 6.47 1.33 0.11 0.22 2.57
H -0.25 -0.94 0.89 -2.22 2.86 3.24
H 0.53 -1.33 1.64 -1.21 3.35 2.01
H -3.15 -0.09 -1.70 -0.26 2.70 3.60
H 0.76 -2.19 1.55 -2.60 1.63 0.74
H -1.87 -1.06 -2.40 -2.36 -0.85 -0.16
H -1.37 2.57 -2.29 -0.41 -3.58 1.17
H -9.77 -2.47 -5.88 -1.49 -2.80 -0.11
H -0.65 -0.46 -1.57 1.59 -0.41 -0.85
H -0.49 0.03 -1.12 0.35 -0.38 -3.62
H 0.36 0.19 -1.87 2.36 1.15 -4.19
H -0.20 0.25 -0.14 3.02 0.85 -2.50
H -0.34 -0.15 -1.44 0.89 1.84 -1.52
H 0.74 -1.83 1.00 0.24 2.34 -3.25
H -3.30 1.81 -1.06 1.07 -1.79 2.40
H 0.28 -1.28 -1.34 0.57 0.62 3.51

CCCOCc1ccc(C(F)(F)F)cc1:

Energy above the relaxed shape: 1.85 eV

28
forces, positions
C 0.65 0.86 -3.24 -0.68 -1.02 -3.26
C 1.81 -0.95 2.11 -0.64 0.54 -3.46
C -0.20 -2.19 0.59 -0.44 1.20 -2.09
O 1.82 0.80 -0.29 -1.66 0.90 -1.33
C 0.57 1.70 0.85 -1.54 1.39 -0.02
C -0.43 -0.73 -1.24 -0.58 0.68 0.91
C 3.43 1.87 4.07 -0.53 -0.71 0.76
C -1.06 -1.36 -1.89 0.37 -1.40 1.60
C 0.19 -8.21 0.38 1.18 -0.67 2.47
C 3.41 0.01 -2.01 2.02 -1.55 3.44
F -1.76 -0.75 -0.19 3.22 -0.90 3.74
F -0.46 0.05 0.01 1.47 -1.91 4.56
F -1.34 2.38 1.18 2.47 -2.77 2.80
C 3.80 5.77 5.43 1.11 0.61 2.49
C -2.94 0.48 -2.86 0.27 1.35 1.80
H -0.76 -0.40 0.77 -1.56 -1.27 -2.73
H -0.26 -0.11 -0.02 0.24 -1.34 -2.76
H 0.25 0.71 1.87 -0.75 -1.52 -4.31
H -0.39 -0.31 -0.47 0.25 0.87 -4.01
H -1.01 0.17 -0.98 -1.53 0.97 -3.82
H -0.13 1.09 0.27 -0.31 2.25 -2.24
H -1.05 0.44 -0.64 0.46 0.79 -1.54
H -0.44 -0.57 -0.88 -1.23 2.47 0.09
H -0.79 -0.18 0.61 -2.54 1.36 0.35
H -2.18 -1.79 -2.46 -1.14 -1.18 0.13
H 0.05 1.40 0.57 0.44 -2.52 1.47
H -1.11 -0.71 -1.78 1.77 1.12 3.32
H 0.31 0.52 0.24 0.17 2.41 1.85

FC(F)(F)c1ccc(-c2ccno2)cc1:

Energy above the relaxed shape: 0.42 eV

21
forces, positions
F 0.01 0.01 -0.01 -2.20 3.68 0.60
C -0.05 0.02 0.02 -2.47 2.48 1.12
F 0.02 0.00 0.00 -3.73 2.18 0.76
F 0.01 0.00 -0.01 -2.46 2.61 2.45
C 0.01 -0.03 0.00 -1.50 1.44 0.65
C 0.10 -0.04 0.03 -1.76 0.72 -0.52
C 0.03 -0.15 -0.17 -0.84 -0.21 -0.97
C -0.50 1.32 1.30 0.35 -0.43 -0.26
C -1.13 -2.96 -4.77 1.35 -1.35 -0.62
C 1.43 0.25 1.51 2.52 -1.84 -0.27
C -0.11 -0.20 -0.37 2.92 -2.82 -1.21
N -0.37 0.71 0.63 2.03 -2.97 -2.16
O 0.55 0.80 1.46 1.01 -2.08 -1.86
C -0.40 0.40 0.19 0.60 0.30 0.90
C 0.05 0.02 0.07 -0.32 1.23 1.36
H 0.00 -0.01 -0.01 -2.68 0.89 -1.06
H 0.01 -0.01 0.00 -1.04 -0.77 -1.87
H 0.31 -0.17 0.04 3.05 -1.51 0.60
H 0.01 0.05 0.08 3.81 -3.41 -1.24
H 0.02 -0.01 0.00 1.51 0.13 1.46
H -0.01 0.00 -0.01 -0.13 1.79 2.26

CO[C@H]1CCC=C[C@@H]1C(N)=O:

Energy above the relaxed shape: 9.13 eV

24
forces, positions
C -4.58 -1.32 2.44 0.00 2.04 1.97
O 4.27 -1.55 -3.72 -0.09 0.62 1.79
C -2.59 -2.90 2.11 0.20 0.38 0.21
C 1.01 3.45 11.42 1.45 0.70 -0.54
C 2.61 -3.37 -10.16 1.34 0.55 -1.86
C -2.53 4.02 7.46 0.89 -0.96 -2.41
C 4.90 4.41 2.76 -0.03 -1.56 -1.56
C -8.07 5.75 -8.73 -0.03 -1.14 0.07
C 3.88 -1.72 -3.31 -1.79 -1.42 0.32
N 1.90 -7.10 -6.35 -2.06 -1.30 1.57
O -0.94 -0.04 -1.11 -2.45 -1.95 -0.53
H -0.65 -0.58 0.37 0.83 2.61 1.50
H 2.27 3.07 0.99 -1.12 2.02 1.52
H 0.40 0.87 -3.20 -0.07 2.06 3.20
H -0.37 0.57 -0.06 -0.65 0.83 -0.28
H -0.41 0.56 -2.60 2.20 0.18 0.22
H 0.31 -1.21 -0.48 1.60 1.81 -0.29
H 0.11 -0.82 1.32 0.86 1.34 -2.51
H -1.50 0.06 -0.10 2.45 0.61 -2.21
H 0.52 -1.04 -4.69 0.87 -1.14 -3.37
H -1.88 -4.30 -0.78 -0.19 -2.52 -1.74
H 3.96 -5.62 5.32 0.28 -1.79 0.65
H -11.95 -1.29 4.17 -2.87 -1.41 1.81
H 9.33 10.12 6.91 -1.50 -0.75 1.82

COP(=O)(CF)OC:

Energy above the relaxed shape: 0.44 eV

16
forces, positions
C 1.95 2.69 -2.31 -0.09 -2.49 -0.18
O -0.52 -1.08 0.51 -0.37 -1.35 0.65
P -2.60 -0.57 -2.12 0.31 0.02 0.47
O 2.57 0.41 0.01 1.74 0.04 0.42
C 0.73 0.14 1.48 -0.41 0.96 1.78
F -1.10 -0.07 -0.09 -1.76 0.96 1.75
O 1.02 -0.51 1.28 -0.42 0.49 -0.92
C -1.57 2.79 0.03 0.23 1.49 -1.67
H -0.85 -0.05 0.36 1.02 -2.61 -0.30
H -1.06 -1.85 1.07 -0.53 -3.32 0.23
H 0.04 -0.27 0.85 -0.47 -2.28 -1.21
H -0.13 0.26 -0.83 -0.07 0.56 2.76
H 0.21 0.32 0.02 -0.06 1.99 1.69
H 0.71 -0.25 0.54 -0.29 1.54 -2.65
H 0.65 -1.63 -0.76 -0.02 2.53 -1.18
H -0.06 -0.33 -0.04 1.31 1.40 -1.74

COCC[C@](O)(OC)c1ccc(Cl)cc1:

Energy above the relaxed shape: 6.08 eV

30
forces, positions
C 4.06 1.08 2.30 -1.10 2.29 -2.99
O 1.69 -0.40 -0.87 -0.63 0.99 -3.07
C 9.96 -4.70 5.05 -1.45 0.05 -2.51
C -8.31 2.30 0.33 -1.10 0.00 -0.87
C 3.01 0.42 0.76 0.20 -0.28 -0.41
O -1.05 0.46 -0.40 1.19 0.63 -0.97
O 2.05 -2.95 -1.24 0.47 -1.54 -0.86
C -3.42 -3.36 3.03 1.89 -2.00 -0.67
C 3.01 4.22 1.47 0.17 -0.36 1.12
C -1.70 -1.19 -9.83 0.88 0.80 1.84
C -0.80 -3.83 11.78 1.01 0.96 3.06
C 0.64 3.98 -3.49 0.43 -0.25 3.94
Cl -0.01 -0.40 0.80 0.45 -0.02 5.61
C -0.56 -4.57 6.34 -0.26 -1.17 3.23
C 2.25 5.50 -3.32 -0.32 -1.37 1.92
H -5.35 0.66 -1.90 -1.98 2.24 -3.41
H -0.31 -0.52 -0.49 -1.08 2.74 -1.97
H 0.29 0.06 -0.23 -0.47 2.92 -3.60
H -1.90 2.49 -0.88 -0.93 -1.04 -2.66
H -7.01 0.69 -1.17 -2.39 0.18 -2.60
H 0.98 0.77 -1.79 -1.78 -0.75 -0.27
H 2.18 -1.77 -1.18 -1.67 0.97 -0.36
H 0.41 -1.01 1.83 0.84 0.96 -1.86
H -0.40 2.38 1.07 1.97 -3.09 -1.13
H 2.00 2.01 -1.37 2.51 -1.36 -1.14
H 0.06 -0.13 -2.53 2.05 -2.02 0.50
H -0.08 -0.23 -1.02 1.30 1.62 1.29
H 0.08 0.50 -0.67 1.52 1.66 3.70
H 0.40 2.27 -0.55 -0.61 -2.15 3.80
H -2.17 -4.71 -1.86 -0.60 -2.11 1.36

C#CCC(=O)OC(=O)CC:

Energy above the relaxed shape: 0.22 eV

18
forces, positions
C -0.95 -1.87 -1.90 0.71 -0.66 2.51
C 0.57 1.64 1.28 0.29 -1.47 1.69
C 1.64 -1.30 0.29 -0.24 -2.35 0.65
C 0.99 -0.46 -1.35 0.34 -2.12 -0.73
O -0.70 1.26 1.35 0.68 -2.99 -1.51
O 0.58 -1.05 0.00 0.63 -0.79 -1.06
C 0.37 0.01 -0.68 -0.25 0.18 -0.72
O -1.24 0.14 0.47 -1.39 -0.07 -0.50
C -0.46 0.83 -0.99 0.41 1.51 -0.83
C -0.87 -1.83 0.61 -0.57 2.68 -0.59
H 0.21 0.34 0.41 1.06 0.01 3.24
H -0.24 0.67 -0.16 0.01 -3.41 0.89
H -1.35 0.18 0.04 -1.29 -2.27 0.56
H 0.47 0.21 0.59 1.23 1.49 -0.14
H -0.38 -0.08 0.53 0.88 1.57 -1.83
H 0.35 -0.09 0.10 -1.40 2.66 -1.31
H 0.44 0.31 -0.66 -1.05 2.55 0.41
H 0.57 1.09 0.07 -0.08 3.60 -0.67